Computed proton affinities (gas phase, 298.15 K, ±1.8 kJ/mol)

**OCc1ccsc1**

ion formed,atom,proton affinity (kJ/mol)
[OH2+]Cc1ccsc1,O,796.7

**CSc1cc(F)no1**

ion formed,atom,proton affinity (kJ/mol)
CSc1cc(F)[nH+]o1,N,847.9
C[SH+]c1cc(F)no1,S,754.7

**C=CNC(Cl)C=C**

ion formed,atom,proton affinity (kJ/mol)
C=C[NH2+]C(Cl)C=C,N,864.7